## Geometry, calculated (gas phase, Å, at the energy minimum)

### C=C(C)CC(=O)S, C5H8OS

15
C5H8OS
S 2.141 1.561 -0.120
C -0.298 0.607 0.935
H 1.164 1.541 -1.035
H -1.685 1.202 -1.303
C 1.180 0.846 1.202
C -0.560 -0.253 -0.269
H -0.230 -2.194 -1.125
C -1.272 0.202 -1.302
O 1.712 0.599 2.252
H 1.107 -1.594 -0.137
H -0.351 -2.179 0.641
H -0.776 1.581 0.815
C 0.020 -1.634 -0.228
H -0.685 0.136 1.839
H -1.467 -0.420 -2.164

Rotational constants (GHz): 3.130, 1.522, 1.286

### CC#CCC(=O)S, C5H6OS

13
C5H6OS
H 0.254 3.313 0.814
C -0.051 1.398 -0.007
H -1.834 -1.138 -0.893
C -0.232 -2.174 -0.001
H 1.694 2.559 0.128
O -0.622 -3.311 -0.018
C -0.591 0.320 -0.008
C 0.621 2.693 -0.001
H -1.851 -1.135 0.857
H 0.453 3.220 -0.937
H 1.871 -3.014 0.040
S 1.492 -1.731 0.038
C -1.205 -1.000 -0.012

Rotational constants (GHz): 4.324, 1.191, 0.945